## Computed heats of reaction (isolated molecules, 298.15 K, machine-learned potential, ±0.9 kcal/mol)

reaction: type, reaction enthalpy (kcal/mol)
- CC(=O)Nc1ccc2ccc(F)cc2n1 + nitric acid (O[N+](=O)[O-]) ⇌ CC(=O)Nc1ccc2cc([N+](=O)[O-])c(F)cc2n1 + water (O): nitration of the aromatic ring with nitric acid, -22.9
- CC(=O)Nc1ccc2ccc(F)cc2n1 + chlorine (ClCl) ⇌ CC(=O)Nc1nc2cc(F)ccc2cc1Cl + hydrogen chloride (Cl): chlorination of the aromatic ring, -25.4
- CC(=O)Nc1ccc2ccc(F)cc2n1 + methane (C) ⇌ ethane (CC) + O=CNc1ccc2ccc(F)cc2n1: exchange of groups with methane, 9.0
- CC(=O)Nc1ccc2ccc(F)cc2n1 + nitric acid (O[N+](=O)[O-]) ⇌ CC(=O)Nc1ccc2c([N+](=O)[O-])cc(F)cc2n1 + water (O): nitration of the aromatic ring with nitric acid, -25.2